# Bird cut from germanium, Ge23H30, heated, 1.5 ps at each temperature, calculated

temperature (K)  bonds left from before heating  pieces  outcome
300              100%                            1       holds its shape
700              100%                            1       holds its shape
1100             100%                            1       holds its shape
1600             100%                            1       holds its shape
2200             100%                            1       holds its shape